# Geometry, computed (gas phase, Å, at the energy minimum)

26
C9H15NO
C -2.484 -3.561 -2.696
H -0.998 3.304 2.228
C 0.018 0.409 0.237
H 0.233 2.108 2.686
H 1.044 3.359 -0.653
H 2.197 -0.881 1.130
C -1.626 -2.814 -2.297
H 0.362 3.783 3.268
H 1.987 1.186 0.229
C -0.713 -1.836 -0.218
H -0.728 -0.922 -2.172
N 0.258 -0.943 0.380
C 0.069 3.157 2.429
C 0.521 2.834 0.145
C -0.611 -1.921 -1.748
H -0.558 2.910 -0.046
H -0.582 -2.830 0.209
H 0.380 -2.277 -2.034
H 2.125 -1.146 -0.617
H -1.038 0.658 0.191
H -3.234 -4.214 -3.066
O 0.848 3.556 1.325
H 1.675 -2.450 0.506
C 0.927 1.397 0.191
H -1.711 -1.492 0.055
C 1.636 -1.375 0.338
SMILES: C#CCCN(C)/C=C/COC